Conformers, computed (isolated molecules, atoms numbered as in the SMILES, hydrogens last, from a machine-learned potential, ±0.1 kcal/mol):

NCCc1nscc1B(O)O

conformer: shape, relative energy (kcal/mol)
1: H12-N1-C2-C3 -81°; N1-C2-C3-C4 58°; C2-C3-C4-N5 86°; C7-C8-B9-O10 -148°; C8-B9-O10-H19 10°; hydrogen bond O10-H···N1 1.84 Å, 0.00
2: H12-N1-C2-C3 -56°; N1-C2-C3-C4 63°; C2-C3-C4-N5 -96°; C7-C8-B9-O10 179°; C8-B9-O10-H19 -180°, 8.75
3: H12-N1-C2-C3 -61°; N1-C2-C3-C4 66°; C2-C3-C4-N5 5°; C7-C8-B9-O10 179°; C8-B9-O10-H19 -180°, 9.12
4: H12-N1-C2-C3 58°; N1-C2-C3-C4 178°; C2-C3-C4-N5 98°; C7-C8-B9-O10 -178°; C8-B9-O10-H19 -180°, 9.25

NCC/N=C/Oc1ccccc1

1: H13-N1-C2-C3 -175°; N1-C2-C3-N4 -62°; C2-C3-N4-C5 120°; N4-C5-O6-C7 0°; C5-O6-C7-C8 -81°, 0.00
2: H13-N1-C2-C3 66°; N1-C2-C3-N4 59°; C2-C3-N4-C5 122°; N4-C5-O6-C7 1°; C5-O6-C7-C8 76°, 0.46
3: H13-N1-C2-C3 -69°; N1-C2-C3-N4 64°; C2-C3-N4-C5 -115°; N4-C5-O6-C7 1°; C5-O6-C7-C8 -21°, 1.00
4: H13-N1-C2-C3 -60°; N1-C2-C3-N4 177°; C2-C3-N4-C5 117°; N4-C5-O6-C7 1°; C5-O6-C7-C8 75°, 1.62

NCC/N=C\Oc1ccccc1

1: H13-N1-C2-C3 -177°; N1-C2-C3-N4 63°; C2-C3-N4-C5 177°; N4-C5-O6-C7 -170°; C5-O6-C7-C8 -135°, 0.00
2: H13-N1-C2-C3 -52°; N1-C2-C3-N4 59°; C2-C3-N4-C5 170°; N4-C5-O6-C7 -168°; C5-O6-C7-C8 -141°, 0.15
3: H13-N1-C2-C3 53°; N1-C2-C3-N4 -60°; C2-C3-N4-C5 -176°; N4-C5-O6-C7 170°; C5-O6-C7-C8 -46°, 0.15
4: H13-N1-C2-C3 -58°; N1-C2-C3-N4 62°; C2-C3-N4-C5 -132°; N4-C5-O6-C7 164°; C5-O6-C7-C8 140°, 0.50
5: H13-N1-C2-C3 -65°; N1-C2-C3-N4 -59°; C2-C3-N4-C5 -93°; N4-C5-O6-C7 165°; C5-O6-C7-C8 -43°, 1.17

CP(C)c1ccc2cnc(Cl)nc2c1

1: C1-P2-C4-C5 170°, 0.00
2: C1-P2-C4-C5 -51°, 0.84
3: C1-P2-C4-C5 129°, 1.03

O=S(=O)(N[C@@H]1CC[C@@H]2CCCC[C@@H]2C1)c1ccncc1

1: O1-S2-N4-C5 -26°; S2-N4-C5-C6 -150°; O1-S2-C15-C16 12°; N4 on C5 equatorial; C9 on C8 axial; C12 on C13 equatorial; C7 on C8 equatorial; C14 on C13 axial, 0.00
2: O1-S2-N4-C5 -27°; S2-N4-C5-C6 -148°; O1-S2-C15-C16 8°; N4 on C5 equatorial; C9 on C8 axial; C12 on C13 equatorial; C7 on C8 equatorial; C14 on C13 axial, 0.02
3: O1-S2-N4-C5 -19°; S2-N4-C5-C6 -73°; O1-S2-C15-C16 177°; N4 on C5 equatorial; C9 on C8 axial; C12 on C13 equatorial; C7 on C8 equatorial; C14 on C13 axial, 0.15
4: O1-S2-N4-C5 51°; S2-N4-C5-C6 -132°; O1-S2-C15-C16 163°, 5.07
5: O1-S2-N4-C5 156°; S2-N4-C5-C6 -172°; O1-S2-C15-C16 -131°, 5.67

O=S(=O)(N[C@@H]1CC[C@@H]2CCCC[C@H]2C1)c1ccncc1

1: O1-S2-N4-C5 18°; S2-N4-C5-C6 -172°; O1-S2-C15-C16 -4°; N4 on C5 axial; C9 on C8 equatorial; C12 on C13 equatorial; C7 on C8 equatorial; C14 on C13 equatorial, 0.00
2: O1-S2-N4-C5 170°; S2-N4-C5-C6 -163°; O1-S2-C15-C16 151°; N4 on C5 axial; C9 on C8 equatorial; C12 on C13 equatorial; C7 on C8 equatorial; C14 on C13 equatorial, 1.08
3: O1-S2-N4-C5 -159°; S2-N4-C5-C6 -149°; O1-S2-C15-C16 -35°; N4 on C5 axial; C9 on C8 equatorial; C12 on C13 equatorial; C7 on C8 equatorial; C14 on C13 equatorial, 1.46
4: O1-S2-N4-C5 25°; S2-N4-C5-C6 -90°; O1-S2-C15-C16 166°; N4 on C5 axial; C9 on C8 equatorial; C12 on C13 equatorial; C7 on C8 equatorial; C14 on C13 equatorial, 1.48
5: O1-S2-N4-C5 153°; S2-N4-C5-C6 -172°; O1-S2-C15-C16 45°, 6.46